# Reaction energies, computed (gas phase, 298.15 K, machine-learned potential, ±0.03 eV)

reaction: type | reaction enthalpy (eV) | Gibbs energy of reaction (eV)
- O=C(CCO)CC(=O)[N+](=O)[O-] + water, O -> O=C(O)CC(=O)CCO + O=[NH+][O-]: hydrolysis of the C(=O)-N bond | -0.426 | -0.466
- O=C(CCO)CC(=O)[N+](=O)[O-] + 3 hydrogen, [H][H] -> NC(=O)CC(=O)CCO + 2 water, O: reduction of the nitro group with hydrogen | -5.591 | -5.405
- O=C(CCO)CC(=O)c1ccc(C(F)(F)F)cc1 + hydrogen cyanide, C#N -> N#CC(O)(CCO)CC(=O)c1ccc(C(F)(F)F)cc1: addition of hydrogen cyanide to the carbonyl group | -0.424 | 0.099
- O=C(CCO)CC(=O)c1ccc(C(F)(F)F)cc1 + nitric acid, O[N+](=O)[O-] -> O=C(CCO)CC(=O)c1ccc(C(F)(F)F)cc1[N+](=O)[O-] + water, O: nitration of the aromatic ring with nitric acid | -0.961 | -0.896
- O=C(CF)CC(=O)CF + water, O -> O=C(CF)CC(O)(O)CF: hydration of the carbonyl group | -0.396 | 0.132
- O=C(CF)CC(=O)CF + hydroxylamine, NO -> O=C(CF)CC(CF)=NO + water, O: oxime formation | -0.531 | -0.458
- O=C(CO)CC(=O)C1CO1 + methanol, CO -> COC(O)(CO)CC(=O)C1CO1: addition of methanol to the carbonyl group | -0.515 | 0.071
- O=C(CO)CC(=O)C1CO1 + methane, C -> ethanol, CCO + O=CCC(=O)C1CO1: exchange of groups with methane | 0.530 | 0.412